Bonds broken and formed, computed (isolated molecules, 298.15 K, bond dissociation enthalpies in kJ/mol, ±2 kJ/mol):

CCOC1CCCN1 + OO → O + CCOC1CCC(O)N1
Broken: H-C in CCOC1CCCN1 382.6, O-O in OO 209.5
Formed: H-O in O 496.4, C-O in CCOC1CCC(O)N1 399.9
ΔH = 592.1 - 896.3 = -304.2 kJ/mol